Calculated positions (pm), relaxed molecules. Atoms in the order of the SMILES, hydrogens last

C1: at (171.8, -103.2, 88.2)
C2: at (85.2, -53.5, -24.3)
O3: at (128.5, 12.6, -116.3)
C4: at (-62.3, -85.0, -15.9)
S5: at (-143.5, 44.9, 80.7)
C6: at (-130.2, 179.5, -34.7)
Br7: at (-246.9, 162.5, -190.6)
H8: at (272.0, -62.8, 78.8)
H9: at (128.4, -74.7, 184.0)
H10: at (175.6, -212.2, 85.1)
H11: at (-81.5, -177.7, 37.8)
H12: at (-107.0, -88.8, -115.1)
H13: at (-29.7, 188.5, -74.4)
H14: at (-160.6, 269.9, 16.7)

SMILES: CC(=O)CSCBr


C1: at (-342.5, 45.5, -314.9)
S2: at (-302.9, 145.5, -170.6)
O3: at (-310.3, 57.0, -52.6)
C4: at (-131.1, 165.4, -210.1)
C5: at (-38.8, 120.0, -124.7)
C6: at (103.7, 140.3, -149.6)
N7: at (201.0, 98.4, -78.2)
C8: at (176.0, 18.5, 34.9)
C9: at (204.3, 69.9, 161.6)
C10: at (184.5, -8.2, 274.2)
C11: at (139.3, -138.5, 258.3)
N12: at (118.7, -221.4, 377.2)
O13: at (80.6, -336.4, 360.3)
O14: at (140.9, -170.8, 486.3)
C15: at (113.2, -192.5, 133.4)
C16: at (131.6, -113.2, 21.3)
H17: at (-448.1, 20.8, -307.1)
H18: at (-281.8, -44.6, -312.4)
H19: at (-324.3, 103.4, -405.3)
H20: at (-107.6, 220.5, -300.5)
H21: at (-71.7, 67.8, -35.6)
H22: at (129.9, 198.9, -237.4)
H23: at (241.0, 171.1, 170.5)
H24: at (204.0, 29.6, 373.3)
H25: at (78.4, -294.3, 125.6)
H26: at (112.2, -152.8, -77.4)

SMILES: C[S@@](=O)/C=C/C=N\c1ccc([N+](=O)[O-])cc1